# Computed conformers (gas phase, atoms numbered as in the SMILES, hydrogens last, ±0.004 eV)

## C[C@H](Cl)CC[N+](=O)[O-]

conformer: shape | ΔE (eV)
1: C1-C2-C4-C5 -178°; C2-C4-C5-N6 66°; C4-C5-N6-O7 -162° | 0.000
2: C1-C2-C4-C5 -179°; C2-C4-C5-N6 174°; C4-C5-N6-O7 -90° | 0.044
3: C1-C2-C4-C5 58°; C2-C4-C5-N6 -78°; C4-C5-N6-O7 -39° | 0.046
4: C1-C2-C4-C5 -60°; C2-C4-C5-N6 -58°; C4-C5-N6-O7 -69° | 0.057
5: C1-C2-C4-C5 61°; C2-C4-C5-N6 -177°; C4-C5-N6-O7 -89° | 0.078

16
C[C@H](Cl)CC[N+](=O)[O-] conformer 1, 0.000 eV
C 0.486 1.459 -1.674
C -0.250 0.436 -0.837
Cl -1.998 0.868 -0.775
C 0.301 0.358 0.576
C -0.358 -0.674 1.458
N -0.108 -2.081 0.994
O -0.865 -2.935 1.420
O 0.842 -2.287 0.252
H 0.427 2.442 -1.210
H 1.535 1.171 -1.755
H 0.063 1.520 -2.673
H -0.216 -0.541 -1.312
H 1.370 0.154 0.511
H 0.174 1.330 1.056
H 0.036 -0.648 2.472
H -1.438 -0.573 1.496

16
C[C@H](Cl)CC[N+](=O)[O-] conformer 2, 0.044 eV
C 1.986 0.193 -1.276
C 0.491 0.292 -1.068
Cl -0.040 1.978 -1.404
C 0.081 -0.105 0.338
C -1.421 -0.042 0.547
N -1.734 -0.597 1.895
O -1.961 -1.795 1.968
O -1.699 0.176 2.839
H 2.255 0.483 -2.288
H 2.509 0.844 -0.577
H 2.311 -0.834 -1.106
H -0.038 -0.318 -1.798
H 0.580 0.540 1.062
H 0.420 -1.131 0.504
H -1.787 0.978 0.534
H -1.954 -0.662 -0.169

16
C[C@H](Cl)CC[N+](=O)[O-] conformer 3, 0.046 eV
C 0.649 0.438 1.515
C -0.630 -0.287 1.153
Cl -0.415 -2.050 1.465
C -1.105 -0.085 -0.279
C -0.116 -0.497 -1.349
N 0.972 0.518 -1.555
O 0.664 1.699 -1.512
O 2.091 0.092 -1.789
H 1.493 0.065 0.937
H 0.877 0.293 2.567
H 0.536 1.504 1.319
H -1.432 0.011 1.823
H -2.014 -0.667 -0.429
H -1.358 0.966 -0.418
H 0.390 -1.432 -1.128
H -0.602 -0.568 -2.319

16
C[C@H](Cl)CC[N+](=O)[O-] conformer 4, 0.057 eV
C 0.490 0.830 1.564
C 1.009 -0.134 0.519
Cl 2.805 -0.084 0.506
C 0.536 0.164 -0.896
C -0.976 0.128 -1.049
N -1.489 -1.218 -0.651
O -1.217 -2.153 -1.386
O -2.113 -1.299 0.397
H 0.734 1.856 1.289
H 0.939 0.617 2.530
H -0.590 0.730 1.663
H 0.761 -1.159 0.791
H 0.874 1.161 -1.182
H 0.982 -0.548 -1.588
H -1.486 0.845 -0.417
H -1.259 0.261 -2.089

## O=C(Nc1cnsn1)NC1CCCCC1

1: O1-C2-N3-C4 176°; C2-N3-C4-C5 -177°; O1-C2-N9-C10 -4°; C2-N9-C10-C11 -82°; N9 on C10 equatorial; hydrogen bond N9-H···N8 1.99 Å | 0.000
2: O1-C2-N3-C4 175°; C2-N3-C4-C5 -177°; O1-C2-N9-C10 -4°; C2-N9-C10-C11 155°; N9 on C10 axial; hydrogen bond N9-H···N8 1.97 Å | 0.021
3: O1-C2-N3-C4 -2°; C2-N3-C4-C5 8°; O1-C2-N9-C10 -10°; C2-N9-C10-C11 -75°; N9 on C10 equatorial | 0.078
4: O1-C2-N3-C4 -177°; C2-N3-C4-C5 179°; O1-C2-N9-C10 3°; C2-N9-C10-C11 -156°; hydrogen bond N9-H···N8 1.99 Å | 0.264
5: O1-C2-N3-C4 -180°; C2-N3-C4-C5 179°; O1-C2-N9-C10 -3°; C2-N9-C10-C11 165°; hydrogen bond N9-H···N8 1.98 Å | 0.292

## CCC(OC)(OC)C(C)C

1: C1-C2-C3-O4 27°; C2-C3-O4-C5 -179°; C2-C3-O6-C7 56°; C2-C3-C8-C9 -69° | 0.000
2: C1-C2-C3-O4 -59°; C2-C3-O4-C5 -74°; C2-C3-O6-C7 21°; C2-C3-C8-C9 177° | 0.095
3: C1-C2-C3-O4 -59°; C2-C3-O4-C5 -62°; C2-C3-O6-C7 -5°; C2-C3-C8-C9 56° | 0.115
4: C1-C2-C3-O4 68°; C2-C3-O4-C5 -135°; C2-C3-O6-C7 -65°; C2-C3-C8-C9 179° | 0.136
5: C1-C2-C3-O4 -90°; C2-C3-O4-C5 55°; C2-C3-O6-C7 60°; C2-C3-C8-C9 63° | 0.152

## CS(=O)(=O)[C@H]1CCC[C@@H]1C(=O)O

1: C1-S2-C5-C6 73°; C8-C9-C10-O11 -4°; C9-C10-O12-H24 0°; hydrogen bond O12-H···O4 1.83 Å | 0.000
2: C1-S2-C5-C6 73°; C8-C9-C10-O11 -97°; C9-C10-O12-H24 -178° | 0.013
3: C1-S2-C5-C6 175°; C8-C9-C10-O11 -15°; C9-C10-O12-H24 179° | 0.048
4: C1-S2-C5-C6 -53°; C8-C9-C10-O11 -2°; C9-C10-O12-H24 1°; hydrogen bond O12-H···O4 1.83 Å | 0.067
5: C1-S2-C5-C6 -57°; C8-C9-C10-O11 0°; C9-C10-O12-H24 1°; hydrogen bond O12-H···O3 1.84 Å | 0.074

## c1cncc(OCc2ccc3nnccc3c2)c1

1: C4-C5-O6-C7 179°; C5-O6-C7-C8 74°; O6-C7-C8-C9 -164° | 0.000
2: C4-C5-O6-C7 -176°; C5-O6-C7-C8 71°; O6-C7-C8-C9 37° | 0.021
3: C4-C5-O6-C7 -4°; C5-O6-C7-C8 -71°; O6-C7-C8-C9 -40° | 0.021
4: C4-C5-O6-C7 1°; C5-O6-C7-C8 -73°; O6-C7-C8-C9 -37° | 0.022

## C#C/C=C/c1cccc(C(C)=O)c1

1: C3-C4-C5-C6 175°; C8-C9-C10-C11 -1° | 0.000
2: C3-C4-C5-C6 -3°; C8-C9-C10-C11 1° | 0.002
3: C3-C4-C5-C6 -171°; C8-C9-C10-C11 -177° | 0.005
4: C3-C4-C5-C6 -7°; C8-C9-C10-C11 179° | 0.006